## Calculated geometry (isolated molecules, Å, at the energy minimum)

29
C11H14O3Si
Si -0.251 -2.192 1.348
H -2.650 -2.452 0.888
C -0.258 1.905 0.013
H -1.682 -3.604 -0.065
H 0.978 -2.551 0.621
C 0.983 0.256 -1.205
H 2.860 0.567 2.626
H 0.682 2.681 1.772
C 1.927 1.223 0.808
C -2.595 0.533 -1.487
H -0.364 -3.024 2.561
H -1.022 0.258 -2.877
C 0.772 1.996 0.938
C 3.024 1.297 1.831
H 3.993 1.086 1.384
H -1.464 1.935 -2.533
C -0.165 1.032 -1.072
H 1.067 -0.432 -2.036
H -0.234 -0.766 1.715
H 3.065 2.282 2.292
C -1.844 -1.689 -0.921
C -1.760 -2.573 0.274
H 2.904 -0.251 -0.404
H -1.142 2.521 0.130
C 2.017 0.357 -0.279
C -1.278 0.960 -2.087
O -1.360 -1.905 -1.997
O -2.578 -0.570 -0.631
O -3.625 1.120 -1.607

Structure: Cc1ccc(CC(=O)OC(=O)C[SiH3])cc1

27
C9H16O2
C -1.683 3.010 -0.007
C 2.878 -1.064 0.388
C -1.536 2.128 -1.266
H -1.219 2.598 -2.194
O 1.777 -0.437 -0.251
H 0.064 -4.469 0.115
C 0.520 -1.005 0.061
O 0.256 -0.916 1.440
C -1.112 1.837 0.816
H 2.748 -1.080 1.470
H -2.675 3.374 0.249
H -0.282 -0.392 -1.816
H -0.233 -3.252 1.483
H 0.497 1.684 -0.643
H -0.441 2.080 1.641
H 3.015 -2.087 0.033
C 0.482 -2.459 -0.324
H 0.141 0.015 1.647
C -0.498 -0.216 -0.760
H 0.799 -2.657 -1.341
H -2.445 1.553 -1.447
H 3.753 -0.474 0.134
H -1.485 -0.635 -0.551
H -0.990 3.849 -0.030
H -1.910 1.188 1.180
C 0.082 -3.448 0.469
C -0.503 1.275 -0.497

Structure: C=C[C@](O)(CC1CCC1)OC

21
C8H9NO3
O -1.688 -2.200 -0.797
C 0.949 1.506 -0.213
H 0.211 2.265 -0.432
O -2.660 0.696 0.260
O -2.705 -1.310 1.445
H -1.027 0.647 -1.718
C -0.463 -0.230 -1.401
C 0.768 0.196 -0.643
C 2.094 1.827 0.508
C 2.861 -0.311 0.411
H 1.665 -1.765 -0.622
C 1.754 -0.731 -0.317
H 2.255 2.842 0.848
H -2.923 -2.029 0.837
H -0.202 -0.826 -2.273
H -3.154 1.048 1.004
H 3.638 -1.016 0.674
C -1.368 -1.066 -0.529
H -1.122 -0.076 1.395
C -1.929 -0.414 0.740
N 3.044 0.946 0.825

Structure: O=C(Cc1ccncc1)C(O)O

52
C18H28N4OS
C 0.154 -0.882 -2.477
H -2.729 1.060 -1.167
H 1.988 0.360 -0.399
H 0.055 -3.442 1.597
H 3.315 0.495 2.843
H -0.551 -3.981 3.876
H -0.590 -0.563 2.332
H 0.977 -1.882 0.126
C -0.552 -2.928 3.601
C 1.730 1.187 1.589
H 2.109 -1.865 2.712
H -1.411 -2.444 4.077
H -2.142 2.541 -0.393
N 1.119 -1.382 -4.440
C 1.491 -0.113 3.807
H -1.743 4.186 -2.961
C 1.185 -1.428 3.114
H -0.921 1.567 -4.412
H -0.561 4.093 -1.655
S 0.616 -2.881 -3.936
C -0.785 -3.090 -1.615
N -0.205 0.027 -1.540
C -1.277 2.163 -2.352
H -1.350 -1.122 -0.204
H 0.792 1.582 -2.507
N 0.824 -0.452 -3.604
C -0.029 1.454 -1.804
H -0.923 0.487 0.324
C -0.554 -2.692 2.104
H -1.550 -2.722 1.668
H -0.082 3.701 -3.311
C 1.837 0.002 0.621
C -0.890 3.622 -2.582
C -0.062 -2.262 -2.498
H 2.283 2.031 1.174
C 2.298 0.878 2.974
C -1.719 1.535 -3.671
H 0.691 1.520 1.680
N -1.385 -3.800 -0.919
H 0.261 1.923 -0.862
C 0.645 -0.960 0.616
H 2.741 -0.559 0.868
C -2.424 2.091 -1.347
H 0.539 0.335 4.105
H 2.391 1.805 3.541
C -0.537 -0.395 -0.185
H -2.014 0.494 -3.532
O 0.653 -2.335 4.085
H 2.035 -0.336 4.725
C 0.128 -1.328 2.010
H -2.581 2.073 -4.068
H -3.291 2.632 -1.728

Structure: CC(C)(C)CN(C[C@H]1CCCC[C@H]2OCC[C@H]12)c1nnsc1C#N